Effects of one substituent (computed, gas phase, 298.15 K, ±0.5 kcal/mol)

Bond dissociation enthalpy

substituent,molecule,product,bond dissociation enthalpy (kcal/mol)
cyano,C=C(C)C=C=CCC#N,[CH]=C=CC(=C)C + [CH2]C#N,65.4
4-chlorophenyl,C=C(C)C=C=CCc1ccc(Cl)cc1,[CH]=C=CC(=C)C + [CH2]c1ccc(Cl)cc1,61.0
phenyl,C=C(C)C=C=CCc1ccccc1,[CH]=C=CC(=C)C + [CH2]c1ccccc1,61.3
methoxymethyl,C=C(C)C=C=CCCOC,[CH]=C=CC(=C)C + [CH2]COC,74.2
chloromethyl,C=C(C)C=C=CCCCl,[CH]=C=CC(=C)C + [CH2]CCl,73.0
H,C=C(C)C=C=CC,[CH]=C=CC(=C)C + [CH3],73.7
isopropenyl,C=C(C)C=C=CCC(=C)C,[CH]=C=CC(=C)C + [CH2]C(=C)C,60.7
carboxymethyl,C=C(C)C=C=CCCC(=O)O,[CH]=C=CC(=C)C + [CH2]CC(=O)O,74.8

Deprotonation enthalpy

substituent,molecule,product,deprotonation enthalpy (kcal/mol)
vinyl,C=CCNS(=O)(=O)CS,C=CCNS(=O)(=O)[CH-]S,354.4
carboxy,O=C(O)CNS(=O)(=O)CS,O=C(O)CNS(=O)(=O)[CH-]S,343.0
mercapto,O=S(=O)(CS)NCS,O=S(=O)([CH-]S)NCS,351.6
methoxycarbonyl,COC(=O)CNS(=O)(=O)CS,COC(=O)CNS(=O)(=O)[CH-]S,355.8
aminomethyl,NCCNS(=O)(=O)CS,NCCNS(=O)(=O)[CH-]S,354.8
amino,NCNS(=O)(=O)CS,NCNS(=O)(=O)[CH-]S,356.7
hydroxymethyl,O=S(=O)(CS)NCCO,O=S(=O)([CH-]S)NCCO,352.0
methylsulfonyl,CS(=O)(=O)CNS(=O)(=O)CS,CS(=O)(=O)CNS(=O)(=O)[CH-]S,344.0
methoxy,COCNS(=O)(=O)CS,COCNS(=O)(=O)[CH-]S,355.6
acetoxy,CC(=O)OCNS(=O)(=O)CS,CC(=O)OCNS(=O)(=O)[CH-]S,352.7
bromo,O=S(=O)(CS)NCBr,O=S(=O)([CH-]S)NCBr,350.2
methylthio,CSCNS(=O)(=O)CS,CSCNS(=O)(=O)[CH-]S,352.0
fluoro,O=S(=O)(CS)NCF,O=S(=O)([CH-]S)NCF,352.8
hydroxy,O=S(=O)(CS)NCO,O=S(=O)([CH-]S)NCO,354.6
isopropyl,CC(C)CNS(=O)(=O)CS,CC(C)CNS(=O)(=O)[CH-]S,356.7
formyl,O=CCNS(=O)(=O)CS,O=CCNS(=O)(=O)[CH-]S,349.5
chloro,O=S(=O)(CS)NCCl,O=S(=O)([CH-]S)NCCl,352.3
acetamido,CC(=O)NCNS(=O)(=O)CS,CC(=O)NCNS(=O)(=O)[CH-]S,349.5
H,CNS(=O)(=O)CS,CNS(=O)(=O)[CH-]S,356.2
tert-butyl,CC(C)(C)CNS(=O)(=O)CS,CC(C)(C)CNS(=O)(=O)[CH-]S,355.8
trifluoromethyl,O=S(=O)(CS)NCC(F)(F)F,O=S(=O)([CH-]S)NCC(F)(F)F,351.0
cyano,N#CCNS(=O)(=O)CS,N#CCNS(=O)(=O)[CH-]S,346.2
acetyl,CC(=O)CNS(=O)(=O)CS,CC(=O)CNS(=O)(=O)[CH-]S,353.3
ethyl,CCCNS(=O)(=O)CS,CCCNS(=O)(=O)[CH-]S,356.3
nitro,O=[N+]([O-])CNS(=O)(=O)CS,O=[N+]([O-])CNS(=O)(=O)[CH-]S,348.3
methyl,CCNS(=O)(=O)CS,CCNS(=O)(=O)[CH-]S,356.4
ethynyl,C#CCNS(=O)(=O)CS,C#CCNS(=O)(=O)[CH-]S,353.4
carbamoyl,NC(=O)CNS(=O)(=O)CS,NC(=O)CNS(=O)(=O)[CH-]S,345.3
phenyl,O=S(=O)(CS)NCc1ccccc1,O=S(=O)([CH-]S)NCc1ccccc1,355.2
dimethylamino,CN(C)CNS(=O)(=O)CS,CN(C)CNS(=O)(=O)[CH-]S,356.2
benzyl,O=S(=O)(CS)NCCc1ccccc1,O=S(=O)([CH-]S)NCCc1ccccc1,355.4
cyclopropyl,O=S(=O)(CS)NCC1CC1,O=S(=O)([CH-]S)NCC1CC1,356.3

Proton affinity

substituent,molecule,product,proton affinity (kcal/mol)
nitro,NC(CBr)C[N+](=O)[O-],[NH3+]C(CBr)C[N+](=O)[O-],211.9
isopropyl,CC(C)CC(N)CBr,CC(C)CC([NH3+])CBr,220.9
mercapto,NC(CS)CBr,[NH3+]C(CS)CBr,217.2
methoxycarbonyl,COC(=O)CC(N)CBr,COC(=O)CC([NH3+])CBr,224.3
cyclopropyl,NC(CBr)CC1CC1,[NH3+]C(CBr)CC1CC1,222.5
trifluoromethyl,NC(CBr)CC(F)(F)F,[NH3+]C(CBr)CC(F)(F)F,212.5
methoxy,COCC(N)CBr,COCC([NH3+])CBr,222.2
hydroxy,NC(CO)CBr,[NH3+]C(CO)CBr,219.6
H,CC(N)CBr,CC([NH3+])CBr,217.3
bromo,NC(CBr)CBr,[NH3+]C(CBr)CBr,214.6
chloro,NC(CCl)CBr,[NH3+]C(CCl)CBr,214.2
methylthio,CSCC(N)CBr,CSCC([NH3+])CBr,220.4
ethynyl,C#CCC(N)CBr,C#CCC([NH3+])CBr,218.4
formyl,NC(CBr)CC=O,[NH3+]C(CBr)CC=O,220.9
hydroxymethyl,NC(CBr)CCO,[NH3+]C(CBr)CCO,226.8
carbamoyl,NC(=O)CC(N)CBr,NC(=O)CC([NH3+])CBr,228.2
acetyl,CC(=O)CC(N)CBr,CC(=O)CC([NH3+])CBr,224.9
tert-butyl,CC(C)(C)CC(N)CBr,CC(C)(C)CC([NH3+])CBr,222.6
ethyl,CCCC(N)CBr,CCCC([NH3+])CBr,219.7
carboxy,NC(CBr)CC(=O)O,[NH3+]C(CBr)CC(=O)O,222.0
acetamido,CC(=O)NCC(N)CBr,CC(=O)NCC([NH3+])CBr,230.8
methyl,CCC(N)CBr,CCC([NH3+])CBr,218.8
benzyl,NC(CBr)CCc1ccccc1,[NH3+]C(CBr)CCc1ccccc1,227.5
aminomethyl,NCCC(N)CBr,NCCC([NH3+])CBr,233.6
vinyl,C=CCC(N)CBr,C=CCC([NH3+])CBr,220.5
phenyl,NC(CBr)Cc1ccccc1,[NH3+]C(CBr)Cc1ccccc1,222.7
methylsulfonyl,CS(=O)(=O)CC(N)CBr,CS(=O)(=O)CC([NH3+])CBr,220.9
cyano,N#CCC(N)CBr,N#CCC([NH3+])CBr,208.9
amino,NCC(N)CBr,NCC([NH3+])CBr,225.9
dimethylamino,CN(C)CC(N)CBr,CN(C)CC([NH3+])CBr,227.3
acetoxy,CC(=O)OCC(N)CBr,CC(=O)OCC([NH3+])CBr,224.3
fluoro,NC(CF)CBr,[NH3+]C(CF)CBr,213.7